Reaction energies (computed, isolated molecules, 298.15 K, from a machine-learned potential, ±0.03 eV)

reaction: type; heat of reaction (eV); Gibbs energy of reaction (eV)
- CC(C)c1ccc(Cl)cc1 + C ⇌ CCC + Cc1ccc(Cl)cc1: exchange of groups with methane; 0.166; 0.060
- CC(C)c1ccc(Cl)cc1 + ClCl ⇌ CC(C)c1ccc(Cl)c(Cl)c1 + Cl: chlorination of the aromatic ring; -1.193; -1.165
- CC(=O)CNC(=O)NCC(C)=O + CN ⇌ CN=C(C)CNC(=O)NCC(C)=O + O: imine formation with methylamine; -0.060; -0.015
- CC(=O)CNC(=O)NCC(C)=O + ClCl ⇌ CC(=O)CNC(=O)NCC(=O)CCl + Cl: chlorination of a saturated carbon; -1.042; -1.014
- FC(F)(F)OC=CC=CS + BrBr ⇌ FC(F)(F)OC(Br)C(Br)C=CS: addition of bromine to the C=C bond; -0.893; -0.373
- FC(F)(F)OC=CC=CS + C=C ⇌ FC(F)(F)OC1C=CC(S)CC1: Diels-Alder reaction with ethylene; -1.759; -1.130
- O=C=CC=Cc1ccco1 + BrBr ⇌ O=C=CC(Br)C(Br)c1ccco1: addition of bromine to the C=C bond; -0.818; -0.316
- O=C=CC=Cc1ccco1 + C=CC=C ⇌ O=C=CC1CC=CCC1c1ccco1: Diels-Alder reaction with 1,3-butadiene; -1.427; -0.786